**Conformers, calculated (gas phase, atoms numbered as in the SMILES, hydrogens last, ±0.004 eV)**

C[C@H](CCc1ccccc1)OC(=O)CO

conformer,shape,relative energy (eV)
1,C1-C2-C3-C4 163°; C2-C3-C4-C5 62°; C3-C4-C5-C6 -106°; C1-C2-O11-C12 -99°; C2-O11-C12-O13 2°; hydrogen bond O15-H···O13 2.07 Å,0.000
2,C1-C2-C3-C4 179°; C2-C3-C4-C5 -61°; C3-C4-C5-C6 -79°; C1-C2-O11-C12 -84°; C2-O11-C12-O13 0°; hydrogen bond O15-H···O13 2.07 Å,0.001
3,C1-C2-C3-C4 -63°; C2-C3-C4-C5 -73°; C3-C4-C5-C6 123°; C1-C2-O11-C12 -163°; C2-O11-C12-O13 4°; hydrogen bond O15-H···O13 2.07 Å,0.019
4,C1-C2-C3-C4 176°; C2-C3-C4-C5 -180°; C3-C4-C5-C6 -84°; C1-C2-O11-C12 -84°; C2-O11-C12-O13 -1°; hydrogen bond O15-H···O13 2.07 Å,0.032
5,C1-C2-C3-C4 65°; C2-C3-C4-C5 175°; C3-C4-C5-C6 -90°; C1-C2-O11-C12 -84°; C2-O11-C12-O13 -1°; hydrogen bond O15-H···O13 2.07 Å,0.068

C[C@H](CCl)OC(=O)CC(N)=O

conformer,shape,relative energy (eV)
1,C1-C2-C3-Cl4 174°; C1-C2-O5-C6 -87°; C2-O5-C6-O7 3°; O5-C6-C8-C9 -147°; C6-C8-C9-N10 -31°; hydrogen bond N10-H···O7 2.00 Å,0.000
2,C1-C2-C3-Cl4 67°; C1-C2-O5-C6 -157°; C2-O5-C6-O7 0°; O5-C6-C8-C9 -143°; C6-C8-C9-N10 -35°; hydrogen bond N10-H···O7 2.01 Å,0.004
3,C1-C2-C3-Cl4 67°; C1-C2-O5-C6 -84°; C2-O5-C6-O7 1°; O5-C6-C8-C9 -146°; C6-C8-C9-N10 -32°; hydrogen bond N10-H···O7 2.00 Å,0.013
4,C1-C2-C3-Cl4 -58°; C1-C2-O5-C6 -156°; C2-O5-C6-O7 1°; O5-C6-C8-C9 80°; C6-C8-C9-N10 -38°,0.016

C[C@H](CCl)OC(=O)C[C@@H]1CO1

conformer,shape,relative energy (eV)
1,C1-C2-C3-Cl4 -61°; C1-C2-O5-C6 -162°; C2-O5-C6-O7 4°; O5-C6-C8-C9 91°; C6-C8-C9-C10 -85°,0.000
2,C1-C2-C3-Cl4 -60°; C1-C2-O5-C6 -162°; C2-O5-C6-O7 1°; O5-C6-C8-C9 -160°; C6-C8-C9-C10 152°,0.006
3,C1-C2-C3-Cl4 -60°; C1-C2-O5-C6 -160°; C2-O5-C6-O7 1°; O5-C6-C8-C9 179°; C6-C8-C9-C10 -94°,0.007
4,C1-C2-C3-Cl4 174°; C1-C2-O5-C6 -86°; C2-O5-C6-O7 2°; O5-C6-C8-C9 -152°; C6-C8-C9-C10 151°,0.008
5,C1-C2-C3-Cl4 68°; C1-C2-O5-C6 -158°; C2-O5-C6-O7 1°; O5-C6-C8-C9 35°; C6-C8-C9-C10 139°,0.020

C[C@H](CCl)OC(=O)CN

conformer,shape,relative energy (eV)
1,C1-C2-C3-Cl4 174°; C1-C2-O5-C6 -85°; C2-O5-C6-O7 1°; O5-C6-C8-N9 179°; C6-C8-N9-H18 56°,0.000
2,C1-C2-C3-Cl4 -59°; C1-C2-O5-C6 -161°; C2-O5-C6-O7 2°; O5-C6-C8-N9 -161°; C6-C8-N9-H18 -38°,0.043
3,C1-C2-C3-Cl4 67°; C1-C2-O5-C6 -157°; C2-O5-C6-O7 -2°; O5-C6-C8-N9 159°; C6-C8-N9-H18 157°,0.044
4,C1-C2-C3-Cl4 67°; C1-C2-O5-C6 -83°; C2-O5-C6-O7 -2°; O5-C6-C8-N9 160°; C6-C8-N9-H18 155°,0.060
5,C1-C2-C3-Cl4 176°; C1-C2-O5-C6 -86°; C2-O5-C6-O7 3°; O5-C6-C8-N9 -13°; C6-C8-N9-H18 -60°,0.065

C[C@H](CF)OC(=O)CF

conformer,shape,relative energy (eV)
1,C1-C2-C3-F4 174°; C1-C2-O5-C6 -85°; C2-O5-C6-O7 2°; O5-C6-C8-F9 -178°,0.000
2,C1-C2-C3-F4 -52°; C1-C2-O5-C6 -157°; C2-O5-C6-O7 -1°; O5-C6-C8-F9 -3°,0.016
3,C1-C2-C3-F4 63°; C1-C2-O5-C6 -153°; C2-O5-C6-O7 -2°; O5-C6-C8-F9 1°,0.028
4,C1-C2-C3-F4 174°; C1-C2-O5-C6 64°; C2-O5-C6-O7 -1°; O5-C6-C8-F9 178°,0.091